Calculated positions (Å) and forces (eV/Å, ±0.009), a distorted molecule. Atoms in the order of the SMILES, hydrogens last

**O=C/C=C/C=C\C=C/c1ccccc1**

Energy above the relaxed shape: 2.568 eV

{"atoms": ["O", "C", "C", "C", "C", "C", "C", "C", "C", "C", "C", "C", "C", "C", "H", "H", "H", "H", "H", "H", "H", "H", "H", "H", "H", "H"],
 "positions": [[-4.765, -4.838, 0.547], [-4.037, -3.898, 0.785], [-2.927, -3.48, -0.069], [-2.166, -2.421, 0.271], [-1.114, -1.784, -0.24], [-0.257, -0.898, -0.203], [-0.343, -0.1, 1.001], [0.364, 1.022, 1.254], [1.281, 1.726, 0.35], [1.018, 1.89, -1.014], [1.915, 2.568, -1.831], [3.086, 3.098, -1.3], [3.347, 2.963, 0.059], [2.447, 2.293, 0.877], [-4.182, -3.286, 1.694], [-2.749, -4.051, -0.972], [-2.413, -1.899, 1.189], [-0.85, -2.49, -1.43], [0.537, -0.651, -0.896], [-0.988, -0.457, 1.792], [0.272, 1.45, 2.246], [0.093, 1.514, -1.429], [1.694, 2.692, -2.883], [3.782, 3.623, -1.938], [4.248, 3.383, 0.483], [2.649, 2.192, 1.935]],
 "forces": [[0.084, 0.034, -0.061], [-0.071, 0.084, 0.184], [0.467, 0.061, -0.504], [-3.293, -0.101, 3.921], [-0.204, -8.59, -10.354], [4.13, 6.371, 2.842], [0.971, 1.381, 0.441], [-0.133, -0.05, 0.188], [0.015, -0.014, 0.001], [0.021, -0.004, 0.004], [-0.014, -0.008, -0.033], [-0.005, 0.003, -0.01], [0.002, -0.005, 0.022], [-0.004, -0.009, -0.009], [0.002, -0.015, -0.023], [0.052, 0.012, -0.044], [-0.948, -0.392, 0.666], [-0.746, 1.629, 2.893], [-0.316, -0.425, -0.15], [-0.024, -0.027, 0.008], [0.013, 0.053, 0.017], [-0.013, 0.004, -0.006], [0.002, -0.004, 0.017], [0.003, 0.007, -0.004], [0.005, 0.003, -0.003], [0.004, 0.003, -0.005]]}